Calculated bond lengths and angles (isolated molecules, atoms numbered as in the SMILES, hydrogens last)

CS/C=C\N(C)CC(C)(C)C

bond: length (Å)
- C1-S2: 1.809
- S2-C3: 1.758
- C3=C4: 1.353
- C4-N5: 1.363
- N5-C6: 1.449
- N5-C7: 1.448
- C7-C8: 1.537
- C8-C9: 1.526
- C8-C10: 1.526
- C8-C11: 1.526

angle: value (degrees)
- C1-S2-C3: 100.2
- S2-C3-C4: 127.6
- C3-C4-N5: 131.0
- C4-N5-C6: 121.7
- C4-N5-C7: 118.7
- C6-N5-C7: 119.1
- N5-C7-C8: 115.7
- C7-C8-C9: 110.4
- C7-C8-C10: 107.4
- C7-C8-C11: 110.0
- C9-C8-C10: 109.6
- C9-C8-C11: 109.6
- C10-C8-C11: 109.7

CO[C@@]1(N)O[C@@H](S)[C@@H]1NC(F)F

bond: length (Å)
- C1-O2: 1.423
- O2-C3: 1.379
- C3-N4: 1.430
- C3-O5: 1.433
- O5-C6: 1.443
- C6-S7: 1.792
- C6-C8: 1.529
- C8-N9: 1.437
- N9-C10: 1.400
- C10-F11: 1.380
- C10-F12: 1.351
- C8-C3: 1.555

angle: value (degrees)
- C1-O2-C3: 115.8
- O2-C3-N4: 109.7
- O2-C3-O5: 112.7
- O2-C3-C8: 120.5
- N4-C3-O5: 109.9
- N4-C3-C8: 112.0
- O5-C3-C8: 90.4
- C3-O5-C6: 92.0
- O5-C6-S7: 115.2
- O5-C6-C8: 91.1
- S7-C6-C8: 114.5
- C6-C8-N9: 116.4
- C6-C8-C3: 84.3
- N9-C8-C3: 119.5

CO[C@@]1(N)O[C@@H](S)[C@H]1NC(F)F

bond: length (Å)
- C1-O2: 1.429
- O2-C3: 1.390
- C3-N4: 1.419
- C3-O5: 1.436
- O5-C6: 1.442
- C6-S7: 1.797
- C6-C8: 1.541
- C8-N9: 1.432
- N9-C10: 1.397
- C10-F11: 1.381
- C10-F12: 1.354
- C8-C3: 1.546

angle: value (degrees)
- C1-O2-C3: 114.1
- O2-C3-N4: 110.8
- O2-C3-O5: 112.9
- O2-C3-C8: 107.7
- N4-C3-O5: 109.9
- N4-C3-C8: 124.1
- O5-C3-C8: 89.7
- C3-O5-C6: 92.1
- O5-C6-S7: 114.6
- O5-C6-C8: 89.7
- S7-C6-C8: 119.3
- C6-C8-N9: 120.1
- C6-C8-C3: 84.3
- N9-C8-C3: 121.1

CO[C@@]1(N)O[C@H](S)[C@H]1NC(F)F

bond: length (Å)
- C1-O2: 1.428
- O2-C3: 1.389
- C3-N4: 1.421
- C3-O5: 1.432
- O5-C6: 1.450
- C6-S7: 1.781
- C6-C8: 1.529
- C8-N9: 1.436
- N9-C10: 1.399
- C10-F11: 1.352
- C10-F12: 1.381
- C8-C3: 1.549

angle: value (degrees)
- C1-O2-C3: 114.1
- O2-C3-N4: 110.9
- O2-C3-O5: 113.0
- O2-C3-C8: 107.3
- N4-C3-O5: 110.0
- N4-C3-C8: 124.0
- O5-C3-C8: 90.1
- C3-O5-C6: 91.5
- O5-C6-S7: 115.0
- O5-C6-C8: 90.2
- S7-C6-C8: 121.2
- C6-C8-N9: 118.2
- C6-C8-C3: 84.2
- N9-C8-C3: 120.0